Bonds broken and formed (calculated, gas phase, 298.15 K, bond dissociation enthalpies in kcal/mol, ±0.6 kcal/mol)

COC(=O)COP(=O)(OC)OC + methane (C) -> CCC(=O)OC + COP(=O)(O)OC
Broken: C-O in COC(=O)COP(=O)(OC)OC 86.0, C-H in methane (C) 104.7
Formed: C-C in CCC(=O)OC 86.6, O-H in COP(=O)(O)OC 113.7
ΔH = 190.7 - 200.3 = -9.6 kcal/mol

COP(=O)(OC)OCC(C)C + chloromethane (CCl) -> methane (C) + COP(=O)(OC)OCC(C)CCl
Broken: H-C in COP(=O)(OC)OCC(C)C 101.9, C-Cl in chloromethane (CCl) 83.6
Formed: H-C in methane (C) 104.7, C-Cl in COP(=O)(OC)OCC(C)CCl 85.5
ΔH = 185.5 - 190.2 = -4.7 kcal/mol

COP(=O)(OC)OCC(F)F + chloromethane (CCl) -> CC(F)F + COP(=O)(OC)OCCl
Broken: C-C in COP(=O)(OC)OCC(F)F 94.1, C-Cl in chloromethane (CCl) 83.6
Formed: C-C in CC(F)F 97.1, C-Cl in COP(=O)(OC)OCCl 83.5
ΔH = 177.7 - 180.6 = -2.9 kcal/mol